Computed tautomeric equilibria (gas phase, 298.15 K, from a machine-learned potential, ±0.016 eV):

tautomer A     tautomer B     ΔH (A to B) (eV)  ΔG (A to B) (eV)
CCC(O)C(O)C=O  CCC(O)C(=O)CO  -0.125            -0.134
CCC(O)=C(O)CO  CCC(O)C(=O)CO  -0.387            -0.381
CC=C(O)C(O)CO  CCC(O)C(=O)CO  -0.392            -0.399
CCC(O)C(O)=CO  CCC(O)C(=O)CO  -0.410            -0.409